Computed conformers of CC(C)[C@@H]1N[C@@H](O)C[C@@](CN)(NC(=O)c2cc3cc[nH]c3cn2)O1 (gas phase, atoms numbered as in the SMILES, hydrogens last, from a machine-learned potential, ±0.1 kcal/mol)

| conformer | shape | energy above the lowest (kcal/mol) |
| --- | --- | --- |
| 1 | C1-C2-C4-N5 65°; N5-C6-O7-H35 -42°; C8-C9-C10-N11 -62°; C9-C10-N11-H40 176°; C8-C9-N12-C13 174°; C2 on C4 equatorial; O7 on C6 axial; C10 on C9 equatorial; N12 on C9 axial; hydrogen bond N12-H···O7 2.25 Å | 0.00 |
| 2 | C1-C2-C4-N5 58°; N5-C6-O7-H35 96°; C8-C9-C10-N11 177°; C9-C10-N11-H40 -171°; C8-C9-N12-C13 30°; hydrogen bond O7-H···O14 1.69 Å | 0.21 |
| 3 | C1-C2-C4-N5 -174°; N5-C6-O7-H35 140°; C8-C9-C10-N11 -59°; C9-C10-N11-H40 -62°; C8-C9-N12-C13 -18°; C2 on C4 equatorial; O7 on C6 axial; C10 on C9 equatorial; N12 on C9 axial; hydrogen bond O7-H···O14 1.83 Å; hydrogen bond N12-H···N23 2.09 Å | 0.39 |
| 4 | C1-C2-C4-N5 177°; N5-C6-O7-H35 -45°; C8-C9-C10-N11 -64°; C9-C10-N11-H40 164°; C8-C9-N12-C13 -61° | 3.54 |
| 5 | C1-C2-C4-N5 58°; N5-C6-O7-H35 -30°; C8-C9-C10-N11 -172°; C9-C10-N11-H40 -70°; C8-C9-N12-C13 68°; hydrogen bond N12-H···N23 2.13 Å | 3.54 |